**Calculated conformers (isolated molecules, atoms numbered as in the SMILES, hydrogens last, machine-learned potential, ±0.1 kcal/mol)**

CC(C)(C)C/C=C/[N+](=O)[O-]:

conformer	shape	energy above the lowest (kcal/mol)
1	C1-C2-C5-C6 62°; C2-C5-C6-C7 -116°; C6-C7-N8-O9 0°	0.00
2	C1-C2-C5-C6 -62°; C2-C5-C6-C7 -1°; C6-C7-N8-O9 180°	3.19

CC(C)(C)C/C=C/c1ccccc1:

conformer	shape	energy above the lowest (kcal/mol)
1	C1-C2-C5-C6 -62°; C2-C5-C6-C7 111°; C6-C7-C8-C9 -1°	0.00
2	C1-C2-C5-C6 -179°; C2-C5-C6-C7 -113°; C6-C7-C8-C9 -169°	0.00

CC(C)(C)C/C=C\c1ccccc1:

conformer	shape	energy above the lowest (kcal/mol)
1	C1-C2-C5-C6 -60°; C2-C5-C6-C7 124°; C6-C7-C8-C9 46°	0.00
2	C1-C2-C5-C6 -63°; C2-C5-C6-C7 -132°; C6-C7-C8-C9 140°	0.01
3	C1-C2-C5-C6 -178°; C2-C5-C6-C7 -111°; C6-C7-C8-C9 130°	0.02
4	C1-C2-C5-C6 -57°; C2-C5-C6-C7 -125°; C6-C7-C8-C9 47°	0.31

CC(C)/C=C\CBr:

conformer	shape	energy above the lowest (kcal/mol)
1	C1-C2-C4-C5 120°; C4-C5-C6-Br7 -102°	0.00
2	C1-C2-C4-C5 -59°; C4-C5-C6-Br7 109°	2.98
3	C1-C2-C4-C5 21°; C4-C5-C6-Br7 88°	3.18

CC(C)/C=C\CC(=O)O:

conformer	shape	energy above the lowest (kcal/mol)
1	C1-C2-C4-C5 128°; C4-C5-C6-C7 89°; C5-C6-C7-O8 -96°; C6-C7-O9-H21 -176°	0.00
2	C1-C2-C4-C5 -121°; C4-C5-C6-C7 -132°; C5-C6-C7-O8 -6°; C6-C7-O9-H21 179°	0.17
3	C1-C2-C4-C5 -121°; C4-C5-C6-C7 92°; C5-C6-C7-O8 162°; C6-C7-O9-H21 5°	2.77
4	C1-C2-C4-C5 -115°; C4-C5-C6-C7 -81°; C5-C6-C7-O8 -172°; C6-C7-O9-H21 -2°	2.81

CC(C)/C=C/CC(C)(C)C:

conformer	shape	energy above the lowest (kcal/mol)
1	C1-C2-C4-C5 118°; C4-C5-C6-C7 114°; C5-C6-C7-C8 -62°	0.00
2	C1-C2-C4-C5 3°; C4-C5-C6-C7 -111°; C5-C6-C7-C8 -59°	0.27
3	C1-C2-C4-C5 -119°; C4-C5-C6-C7 1°; C5-C6-C7-C8 62°	3.76